Bonds broken and formed (calculated, gas phase, 298.15 K, bond dissociation enthalpies in kJ/mol, machine-learned potential, ±3 kJ/mol)

O=CCNC(=O)c1cccc(Cl)c1 + chloromethane (CCl) → acetaldehyde (CC=O) + O=C(NCCl)c1cccc(Cl)c1: ΔH -2.5 kJ/mol
  broken: C-C in O=CCNC(=O)c1cccc(Cl)c1 324.5, C-Cl in chloromethane (CCl) 349.7
  formed: C-C in acetaldehyde (CC=O) 353.0, C-Cl in O=C(NCCl)c1cccc(Cl)c1 323.7

O=CCNC(=O)c1cccc(O)c1 + hydrogen ([H][H]) → water (O) + O=CCNC(=O)c1ccccc1: ΔH -63.9 kJ/mol
  broken: O-C in O=CCNC(=O)c1cccc(O)c1 469.0, H-H in hydrogen ([H][H]) 435.4
  formed: O-H in water (O) 496.4, C-H in O=CCNC(=O)c1ccccc1 471.9

O=Cc1cccc(C(=O)NCC2CC2)c1 + methane (C) → CC(=O)c1cccc(C=O)c1 + aminomethylcyclopropane (NCC1CC1): ΔH 68.9 kJ/mol
  broken: C-N in O=Cc1cccc(C(=O)NCC2CC2)c1 406.7, C-H in methane (C) 438.0
  formed: C-C in CC(=O)c1cccc(C=O)c1 358.7, N-H in aminomethylcyclopropane (NCC1CC1) 417.1

O=Cc1cccc(C(=O)NCCO)c1 + chloromethane (CCl) → methane (C) + O=Cc1cc(Cl)cc(C(=O)NCCO)c1: ΔH -16.5 kJ/mol
  broken: H-C in O=Cc1cccc(C(=O)NCCO)c1 474.4, C-Cl in chloromethane (CCl) 349.7
  formed: H-C in methane (C) 438.0, C-Cl in O=Cc1cc(Cl)cc(C(=O)NCCO)c1 402.6

O=Cc1cccc(C(=O)NC[N+](=O)[O-])c1 + water (O) → O=Cc1cccc(O)c1 + O=CNC[N+](=O)[O-]: ΔH 60.0 kJ/mol
  broken: C-C in O=Cc1cccc(C(=O)NC[N+](=O)[O-])c1 434.2, O-H in water (O) 496.4
  formed: C-O in O=Cc1cccc(O)c1 469.0, C-H in O=CNC[N+](=O)[O-] 401.6